Computed positions (Å), relaxed positions (Å), forces (eV/Å, ±0.009) and work on the way back, half of force times distance (eV), a distorted molecule. Atoms in the order of the SMILES, hydrogens last

## CN(C)[C@@H]1C=C([C@H]2CO2)C1

atom x y z x0 y0 z0 Fx Fy Fz work
C1 0.118 -2.265 -0.831 0.148 -2.237 -0.779 5.487 2.192 4.699 0.235
N2 -0.035 -1.964 0.658 -0.038 -1.952 0.632 1.101 -0.581 -1.311 0.012
C3 1.283 -2.267 1.361 1.120 -2.375 1.396 -7.244 -4.261 2.851 0.870
C4 -0.427 -0.625 1.007 -0.364 -0.574 0.915 0.508 2.021 -1.823 0.151
C5 -1.523 0.144 0.273 -1.482 0.066 0.126 1.933 -0.333 -2.316 0.223
C6 -0.738 1.013 -0.462 -0.727 1.096 -0.287 0.337 0.104 6.065 0.537
C7 -0.963 2.314 -1.041 -1.001 2.306 -1.064 -3.517 -1.226 -0.435 0.077
C8 -0.122 3.589 -1.006 -0.225 3.532 -0.846 -1.274 2.095 7.968 0.643
O9 0.009 2.699 -1.868 0.033 2.709 -1.978 3.569 -3.887 -9.089 0.523
C10 0.491 0.680 0.448 0.544 0.604 0.371 -7.112 -20.794 -29.201 1.726
H11 0.335 -3.233 -0.974 0.264 -3.312 -0.908 -0.048 -4.030 0.122 0.165
H12 1.138 -1.904 -1.187 1.037 -1.749 -1.205 -1.586 0.995 -0.278 0.160
H13 -0.743 -2.029 -1.208 -0.723 -1.915 -1.344 -4.293 1.848 -3.115 0.274
H14 0.851 -2.087 2.514 0.946 -2.197 2.456 2.295 -0.315 -2.687 0.204
H15 2.035 -1.691 0.977 2.038 -1.843 1.100 2.387 1.118 -0.556 -0.116
H16 1.191 -3.471 1.212 1.285 -3.442 1.248 1.617 2.867 0.481 0.126
H17 -0.571 -0.651 2.077 -0.505 -0.488 1.994 0.131 0.427 0.420 0.022
H18 -2.491 -0.120 0.036 -2.521 -0.199 -0.011 -2.318 -0.562 0.118 0.054
H19 -1.964 2.331 -1.501 -2.004 2.405 -1.464 0.242 0.697 0.174 0.024
H20 0.553 3.383 -0.117 0.555 3.531 -0.095 -0.416 1.792 -0.848 0.123
H21 -0.732 4.465 -1.201 -0.679 4.489 -1.066 0.622 0.465 0.138 0.031
H22 1.269 0.387 -0.385 1.322 0.292 -0.323 -0.488 0.449 2.535 0.044
H23 0.660 1.088 1.057 0.977 1.253 1.133 8.068 18.918 26.089 3.831

Sum of the work: 9.941 eV. Energy above the relaxed shape: 8.612 eV